# Tautomers, computed (isolated molecules, 298.15 K, ±0.015 eV)

tautomer A	tautomer B	ΔH (A to B) (eV)	ΔG (A to B) (eV)	B at equilibrium (%)
CSc1cnn[nH]1	CSc1c[nH]nn1	-0.034	-0.035	79
CSc1cnn[nH]1	CSc1cn[nH]n1	-0.200	-0.200	>99
CSc1cnncc1O	CSc1c[nH]ncc1=O	-0.109	-0.105	98
CSc1cnncc1O	CSC1C=NN=CC1=O	0.982	0.963	<1
CSc1nnc(F)[nH]1	CSc1n[nH]c(F)n1	-0.270	-0.258	>99
CSc1nnc(F)[nH]1	CSc1nc(F)n[nH]1	-0.382	-0.379	>99
CSc1nnc[nH]1	CSc1ncn[nH]1	-0.249	-0.246	>99
CSc1nnc[nH]1	CSc1nc[nH]n1	-0.216	-0.201	>99